**Bond strengths (calculated, gas phase, 298.15 K, some bonds left out, ±1.9 kJ/mol)**

**COC=C(C)B(O)O**

| bond | radicals formed | bond dissociation enthalpy (kJ/mol) |
| --- | --- | --- |
| B-O | COC=C(C)[B]O + hydroxyl radical, [OH] | 628 |
| C-B | C[C]=COC + O[B]O | 490 |
| O-H | COC=C(C)B([O])O + hydrogen atom, [H] | 488 |
| C-H | CO[C]=C(C)B(O)O + hydrogen atom, [H] | 450 |
| C-O | methoxy radical, C[O] + [CH]=C(C)B(O)O | 424 |
| C-C | COC=[C]B(O)O + methyl radical, [CH3] | 409 |
| C-H | [CH2]OC=C(C)B(O)O + hydrogen atom, [H] | 407 |
| C-H | [CH2]C(=COC)B(O)O + hydrogen atom, [H] | 367 |
| C-O | methyl radical, [CH3] + CC(=C[O])B(O)O | 238 |

**COC=C(C)CC(C)=O**

| bond | radicals formed | bond dissociation enthalpy (kJ/mol) |
| --- | --- | --- |
| C-H | CO[C]=C(C)CC(C)=O + hydrogen atom, [H] | 455 |
| C-C | COC=[C]CC(C)=O + methyl radical, [CH3] | 423 |
| C-O | methoxy radical, C[O] + [CH]=C(C)CC(C)=O | 420 |
| C-H | [CH2]OC=C(C)CC(C)=O + hydrogen atom, [H] | 405 |
| C-H | [CH2]C(=O)CC(C)=COC + hydrogen atom, [H] | 401 |
| C-C | C[C]=COC + [CH2]C(C)=O | 393 |
| C-H | [CH2]C(=COC)CC(C)=O + hydrogen atom, [H] | 363 |
| C-C | COC=C(C)C[C]=O + methyl radical, [CH3] | 355 |
| C-H | COC=C(C)[CH]C(C)=O + hydrogen atom, [H] | 349 |
| C-C | [CH2]C(C)=COC + acetyl radical, C[C]=O | 289 |
| C-O | methyl radical, [CH3] + CC(=O)CC(C)=C[O] | 235 |

**COC=C(C)O**

| bond | radicals formed | bond dissociation enthalpy (kJ/mol) |
| --- | --- | --- |
| C-H | CO[C]=C(C)O + hydrogen atom, [H] | 466 |
| C-O | C[C]=COC + hydroxyl radical, [OH] | 456 |
| C-C | COC=[C]O + methyl radical, [CH3] | 438 |
| C-O | methoxy radical, C[O] + [CH]=C(C)O | 418 |
| C-H | [CH2]OC=C(C)O + hydrogen atom, [H] | 405 |
| C-H | [CH2]C(O)=COC + hydrogen atom, [H] | 364 |
| C-O | methyl radical, [CH3] + CC(O)=C[O] | 203 |